Computed reaction thermochemistry (gas phase, 298.15 K, ±3 kJ/mol):

reaction	type	heat of reaction (kJ/mol)	Gibbs energy of reaction (kJ/mol)
C=CC(O)OC(F)(F)F + hydrogen bromide, Br ⇌ OC(CCBr)OC(F)(F)F	addition of hydrogen bromide to the C=C bond	-82.5	-35.6
SC1CCOC1 + chlorine, ClCl ⇌ SC1(Cl)CCOC1 + hydrogen chloride, Cl	chlorination of a saturated carbon	-121.8	-118.7
N#CCSSCCCO + methane, C ⇌ acetonitrile, CC#N + CSSCCCO	exchange of groups with methane	2.0	-9.7